Conformers (calculated, isolated molecules, atoms numbered as in the SMILES, hydrogens last, from a machine-learned potential, ±0.1 kcal/mol)

C#C[C@@](C)(/C=C/Cc1c(C#N)nsc1NO)[C@H]1CC[C@@H]1[Si](C)(C)C

conformer,shape,ΔE (kcal/mol)
1,C2-C3-C5-C6 10°; C5-C6-C7-C8 -108°; C6-C7-C8-C9 75°; S13-C14-N15-O16 -14°; C14-N15-O16-H34 122°,0.00
2,C2-C3-C5-C6 -118°; C5-C6-C7-C8 123°; C6-C7-C8-C9 117°; S13-C14-N15-O16 -20°; C14-N15-O16-H34 125°,0.18
3,C2-C3-C5-C6 4°; C5-C6-C7-C8 116°; C6-C7-C8-C9 119°; S13-C14-N15-O16 -19°; C14-N15-O16-H34 122°,0.40
4,C2-C3-C5-C6 -132°; C5-C6-C7-C8 115°; C6-C7-C8-C9 69°; S13-C14-N15-O16 -9°; C14-N15-O16-H34 122°,0.90
5,C2-C3-C5-C6 -5°; C5-C6-C7-C8 -2°; C6-C7-C8-C9 111°; S13-C14-N15-O16 156°; C14-N15-O16-H34 107°,2.53

COc1ccc([C@H]2CC[C@@H](CO)CC2)cc1

conformer,shape,ΔE (kcal/mol)
1,C1-O2-C3-C4 -180°; C5-C6-C7-C8 -63°; C9-C10-C11-O12 -177°; C10-C11-O12-H30 61°; C6 on C7 equatorial; C11 on C10 axial,0.00
2,C1-O2-C3-C4 0°; C5-C6-C7-C8 116°; C9-C10-C11-O12 -176°; C10-C11-O12-H30 178°; C6 on C7 equatorial; C11 on C10 axial,0.04
3,C1-O2-C3-C4 0°; C5-C6-C7-C8 -60°; C9-C10-C11-O12 -59°; C10-C11-O12-H30 -61°; C6 on C7 equatorial; C11 on C10 axial,0.09
4,C1-O2-C3-C4 0°; C5-C6-C7-C8 -64°; C9-C10-C11-O12 -175°; C10-C11-O12-H30 180°; C6 on C7 equatorial; C11 on C10 axial,0.18
5,C1-O2-C3-C4 0°; C5-C6-C7-C8 120°; C9-C10-C11-O12 -174°; C10-C11-O12-H30 -69°; C6 on C7 equatorial; C11 on C10 axial,0.31

COc1ccc([C@H]2CC[C@H](CO)CC2)cc1

conformer,shape,ΔE (kcal/mol)
1,C1-O2-C3-C4 -179°; C5-C6-C7-C8 -63°; C9-C10-C11-O12 175°; C10-C11-O12-H30 179°; C6 on C7 equatorial; C11 on C10 equatorial,0.00
2,C1-O2-C3-C4 -179°; C5-C6-C7-C8 -62°; C9-C10-C11-O12 174°; C10-C11-O12-H30 68°; C6 on C7 equatorial; C11 on C10 equatorial,0.03
3,C1-O2-C3-C4 180°; C5-C6-C7-C8 117°; C9-C10-C11-O12 175°; C10-C11-O12-H30 177°; C6 on C7 equatorial; C11 on C10 equatorial,0.11
4,C1-O2-C3-C4 0°; C5-C6-C7-C8 -62°; C9-C10-C11-O12 63°; C10-C11-O12-H30 -67°; C6 on C7 equatorial; C11 on C10 equatorial,0.14
5,C1-O2-C3-C4 180°; C5-C6-C7-C8 -54°; C9-C10-C11-O12 62°; C10-C11-O12-H30 61°,6.58

O=C(N[C@@H]1CC[C@@H]2CCCCC[C@H]2C1)[C@@H]1CCO[C@@H]2C[C@@H]2C1

conformer,shape,ΔE (kcal/mol)
1,O1-C2-N3-C4 5°; C2-N3-C4-C5 -162°; O1-C2-C15-C16 46°; N3 on C4 axial; C8 on C7 equatorial; C12 on C13 equatorial,0.00
2,O1-C2-N3-C4 0°; C2-N3-C4-C5 -81°; O1-C2-C15-C16 54°; N3 on C4 axial; C8 on C7 equatorial; C12 on C13 equatorial,0.26
3,O1-C2-N3-C4 -5°; C2-N3-C4-C5 -74°; O1-C2-C15-C16 79°; N3 on C4 axial; C8 on C7 equatorial; C12 on C13 equatorial,0.26
4,O1-C2-N3-C4 4°; C2-N3-C4-C5 -158°; O1-C2-C15-C16 -78°,3.69
5,O1-C2-N3-C4 7°; C2-N3-C4-C5 -164°; O1-C2-C15-C16 9°; N3 on C4 axial; C8 on C7 equatorial; C12 on C13 equatorial,4.86